## Calculated vibrations (isolated molecules, harmonic)

### O=C(Oc1cnsn1)[C@@]12CCN[C@@H]1C[C@H]1OCCC[C@@H]12, C13H17N3O3S

Vibrational wavenumbers, cm⁻¹: 14, 30, 40, 57, 93, 122, 135, 178, 188, 222, 255, 306, 321, 339, 360, 379, 399, 407, 444, 460, 512, 531, 539, 569, 592, 658, 674, 688, 722, 741, 755, 810, 812, 838, 852, 871, 872, 885, 894, 908, 927, 953, 962, 967, 981, 1021, 1034, 1042, 1066, 1084, 1101, 1106, 1117, 1152, 1153, 1172, 1190, 1202, 1211, 1219, 1226, 1238, 1264, 1271, 1290, 1301, 1317, 1326, 1339, 1352, 1356, 1362, 1374, 1379, 1394, 1397, 1401, 1418, 1425, 1440, 1483, 1485, 1491, 1499, 1508, 1528, 1535, 1806, 2969, 2975, 2980, 3024, 3031, 3040, 3042, 3063, 3076, 3082, 3093, 3100, 3113, 3126, 3145, 3268, 3544
Zero-point energy: 190.1 kcal/mol
Entropy at 298.15 K (vibrations below 60 cm^-1 counted as 60): 545.3 J/(mol K)
Rotational constants (GHz): 0.529, 0.192, 0.172

### O=C(Oc1cnsn1)[C@@]12CCN[C@@H]1C[C@H]1OCCC[C@H]12, C13H17N3O3S

Vibrational wavenumbers, cm⁻¹: 22, 26, 54, 77, 92, 118, 148, 167, 190, 221, 222, 274, 314, 327, 341, 383, 393, 409, 452, 496, 516, 530, 556, 609, 623, 647, 658, 686, 729, 761, 791, 807, 813, 826, 840, 866, 878, 882, 889, 907, 923, 942, 956, 964, 971, 1018, 1029, 1040, 1049, 1065, 1073, 1107, 1120, 1146, 1154, 1164, 1173, 1194, 1212, 1224, 1234, 1241, 1254, 1259, 1290, 1295, 1305, 1315, 1340, 1347, 1358, 1365, 1371, 1382, 1393, 1396, 1402, 1408, 1425, 1445, 1484, 1489, 1496, 1500, 1519, 1534, 1540, 1820, 2973, 2997, 3023, 3040, 3060, 3062, 3068, 3072, 3080, 3093, 3098, 3102, 3110, 3116, 3124, 3255, 3538
Zero-point energy: 190.3 kcal/mol
Entropy at 298.15 K (vibrations below 60 cm^-1 counted as 60): 544.6 J/(mol K)
Rotational constants (GHz): 0.593, 0.193, 0.161